Electron affinities of radicals (computed, gas phase, 298.15 K, ±2 kJ/mol)

| radical | anion | electron affinity (kJ/mol) |
| --- | --- | --- |
| [O]C(=O)C1C=C(c2ccc([N+](=O)[O-])cc2)C1 | O=C([O-])C1C=C(c2ccc([N+](=O)[O-])cc2)C1 | 371.9 |
| O=C(O)[C]1C=C(c2ccc([N+](=O)[O-])cc2)C1 | O=C(O)[C-]1C=C(c2ccc([N+](=O)[O-])cc2)C1 | 245.0 |
| COC1CC[C](C(=O)O)C1 | COC1CC[C-](C(=O)O)C1 | 150.4 |
| COC1CCC(C([O])=O)C1 | COC1CCC(C(=O)[O-])C1 | 330.7 |